Relaxed molecules: calculated positions (Å); atoms in no particular order

atom x y z
N1 -2.048 4.694 2.467
C2 1.662 -1.479 -0.023
C3 -1.565 3.792 1.926
C4 -1.193 0.672 -0.064
H5 1.792 -1.305 1.038
C6 -0.968 2.672 1.261
H7 2.061 1.260 0.686
H8 -2.840 1.903 0.544
C9 -1.770 1.758 0.573
B10 0.191 -2.846 -1.760
N11 0.779 -0.576 -0.730
H12 -0.410 -2.039 0.340
O13 0.606 -2.343 -2.945
H14 -1.809 -0.035 -0.602
O15 -0.282 -4.121 -1.748
H16 2.545 -1.790 -0.563
H17 0.861 -1.421 -2.827
C18 0.989 1.401 0.663
C19 0.307 -1.949 -0.471
H20 -0.542 -4.423 -0.879
H21 1.033 3.199 1.833
C22 0.415 2.489 1.301
C23 0.190 0.486 -0.021

Bonds of each atom but hydrogen, with their lengths:
N1: C3 1.157
C2: H5 1.083, N11 1.447, H16 1.081, C19 1.503
C3: N1 1.157, C6 1.433
C4: C9 1.385, H14 1.081, C23 1.396
C6: C3 1.433, C9 1.397, C22 1.396
C9: C4 1.385, C6 1.397, H8 1.080
B10: O13 1.353, O15 1.360, C19 1.575
N11: C2 1.447, C19 1.475, C23 1.406
O13: B10 1.353, H17 0.964
O15: B10 1.360, H20 0.956
C18: H7 1.081, C22 1.386, C23 1.394
C19: C2 1.503, B10 1.575, N11 1.475, H12 1.086
C22: C6 1.396, C18 1.386, H21 1.081
C23: C4 1.396, N11 1.406, C18 1.394

Triple bond: N1#C3
Aromatic bonds: C4:C9, C4:C23, C6:C9, C6:C22, C18:C22, C18:C23

SMILES: N#Cc1ccc(N2C[C@@H]2B(O)O)cc1

Atoms in the order of the SMILES: N1, C3, C6, C9, C4, C23, N11, C2, C19, B10, O15, O13, C18, C22


atom x y z
H1 -2.288 0.608 1.027
H2 0.517 -4.627 0.309
C3 -0.775 -1.504 0.432
C4 -0.488 -2.779 -0.055
N5 0.333 1.538 -0.801
O6 -1.565 -0.736 -0.379
C7 0.465 3.188 1.235
C8 -1.832 0.584 0.036
H9 -0.709 0.491 -2.357
C10 0.300 -3.640 0.692
O11 -0.618 2.261 1.135
C12 -0.602 1.471 0.044
H13 1.410 2.656 1.303
C14 -0.271 -1.089 1.660
F15 1.139 0.656 -4.176
H16 0.816 -0.224 -1.819
H17 -0.896 -3.072 -1.011
C18 0.522 -1.968 2.398
H19 0.912 -1.645 3.353
H20 0.488 3.838 0.364
F21 0.314 2.550 -3.464
C22 1.026 1.457 -3.083
H23 2.019 1.789 -2.788
H24 1.427 -3.910 2.504
H25 -2.549 0.975 -0.684
H26 -0.478 -0.105 2.052
H27 0.274 3.756 2.139
C28 0.811 -3.239 1.925
C29 0.295 0.720 -1.993

Bonds of each atom but hydrogen, with their lengths:
C3: C4 1.395, O6 1.368, C14 1.391
C4: C3 1.395, C10 1.386, H17 1.080
N5: C12 1.262, C29 1.446
O6: C3 1.368, C8 1.409
C7: O11 1.429, H13 1.087, H20 1.087, H27 1.085
C8: H1 1.091, O6 1.409, C12 1.516, H25 1.089
C10: H2 1.081, C4 1.386, C28 1.394
O11: C7 1.429, C12 1.347
C12: N5 1.262, C8 1.516, O11 1.347
C14: C3 1.391, C18 1.395, H26 1.079
F15: C22 1.360
C18: C14 1.395, H19 1.081, C28 1.387
F21: C22 1.359
C22: F15 1.360, F21 1.359, H23 1.088, C29 1.505
C28: C10 1.394, C18 1.387, H24 1.079
C29: N5 1.446, H9 1.092, H16 1.092, C22 1.505

Double bond: N5=C12
Aromatic bonds: C3:C4, C3:C14, C4:C10, C10:C28, C14:C18, C18:C28

C12=N5 E: O11 and C29 on opposite sides

SMILES: CO/C(COc1ccccc1)=N/CC(F)F

Atoms in the order of the SMILES: C7, O11, C12, C8, O6, C3, C4, C10, C28, C18, C14, N5, C29, C22, F21, F15


atom x y z
H1 0.836 0.064 -3.509
O2 0.376 -0.762 2.160
C3 0.584 0.047 -2.478
C4 0.761 -0.813 0.903
H5 -0.391 -0.154 2.253
C6 -1.092 0.807 0.398
H7 -1.537 1.346 -0.442
O8 1.661 -1.461 0.476
N9 -0.023 0.017 0.009
C10 0.319 0.014 -1.308
O11 -1.494 0.895 1.538

Bonds of each atom but hydrogen, with their lengths:
O2: C4 1.316, H5 0.983
C3: H1 1.061, C10 1.200
C4: O2 1.316, O8 1.188, N9 1.450
C6: H7 1.093, N9 1.385, O11 1.212
O8: C4 1.188
N9: C4 1.450, C6 1.385, C10 1.361
C10: C3 1.200, N9 1.361
O11: C6 1.212

Double bonds: C4=O8, C6=O11
Triple bond: C3#C10

SMILES: C#CN(C=O)C(=O)O

Atoms in the order of the SMILES: C3, C10, N9, C6, O11, C4, O8, O2


atom x y z
C1 0.510 0.944 -2.530
O2 0.416 -0.271 1.494
H3 -0.919 0.394 -3.862
O4 0.931 1.931 -3.102
H5 2.059 -0.977 0.602
O6 0.567 -0.717 -0.783
H7 0.667 -2.126 0.627
O8 -1.450 -1.537 1.419
C9 -0.854 -0.595 1.863
H10 -0.775 -0.646 -2.468
H11 -2.337 0.046 3.237
H12 0.887 1.313 -0.479
H13 -1.456 1.360 2.423
N14 -0.496 0.167 -2.981
H15 -0.664 0.456 3.703
H16 2.189 0.457 -1.326
C17 0.983 -1.098 0.483
C18 1.106 0.526 -1.202
C19 -1.368 0.375 2.880

Bonds of each atom but hydrogen, with their lengths:
C1: O4 1.216, N14 1.349, C18 1.514
O2: C9 1.362, C17 1.424
O4: C1 1.216
O6: C17 1.386, C18 1.418
O8: C9 1.200
C9: O2 1.362, O8 1.200, C19 1.496
N14: C1 1.349, H3 1.003, H10 1.001
C17: O2 1.424, H5 1.089, O6 1.386, H7 1.085
C18: C1 1.514, O6 1.418, H12 1.091, H16 1.092
C19: C9 1.496, H11 1.084, H13 1.089, H15 1.086

Double bonds: C1=O4, O8=C9

SMILES: CC(=O)OCOCC(N)=O

Atoms in the order of the SMILES: C19, C9, O8, O2, C17, O6, C18, C1, N14, O4


atom x y z
C1 1.331 3.456 -0.485
H2 1.450 3.148 1.633
C3 -0.223 2.082 -1.678
H4 0.531 -3.959 2.333
H5 -1.168 -1.782 1.862
C6 0.007 1.850 0.701
Cl7 2.532 4.702 -0.476
H8 -0.272 1.365 1.626
O9 -1.147 -0.839 0.069
C10 -0.602 1.462 -0.493
Si11 -0.037 -1.783 -0.716
H12 -2.004 0.201 -1.503
C13 0.304 -3.039 1.798
H14 0.973 -3.890 -0.072
H15 1.151 -2.360 1.944
C16 0.742 3.085 -1.683
H17 -0.767 -3.960 0.179
C18 0.975 2.843 0.712
H19 1.038 3.568 -2.603
C20 -1.643 0.376 -0.486
H21 -0.511 -2.037 -2.095
H22 -2.495 0.666 0.127
H23 1.266 -1.089 -0.792
C24 0.113 -3.328 0.307
H25 -0.680 1.781 -2.612
O26 -0.866 -2.521 2.401

Bonds of each atom but hydrogen, with their lengths:
C1: Cl7 1.731, C16 1.386, C18 1.391
C3: C10 1.390, C16 1.392, H25 1.082
C6: H8 1.081, C10 1.395, C18 1.387
Cl7: C1 1.731
O9: Si11 1.655, C20 1.425
C10: C3 1.390, C6 1.395, C20 1.504
Si11: O9 1.655, H21 1.480, H23 1.478, C24 1.859
C13: H4 1.088, H15 1.095, C24 1.531, O26 1.415
C16: C1 1.386, C3 1.392, H19 1.080
C18: C1 1.391, H2 1.080, C6 1.387
C20: O9 1.425, C10 1.504, H12 1.093, H22 1.089
C24: Si11 1.859, C13 1.531, H14 1.095, H17 1.091
O26: H5 0.963, C13 1.415

Aromatic bonds: C1:C16, C1:C18, C3:C10, C3:C16, C6:C10, C6:C18

SMILES: OCC[SiH2]OCc1ccc(Cl)cc1

Atoms in the order of the SMILES: O26, C13, C24, Si11, O9, C20, C10, C3, C16, C1, Cl7, C18, C6


atom x y z
F1 -2.739 -1.912 2.152
H2 2.424 0.934 1.001
C3 1.579 1.152 0.352
C4 0.389 1.492 1.216
H5 -2.716 1.185 0.065
N6 -0.794 1.734 0.486
H7 1.364 -1.160 -2.937
O8 0.418 -0.772 -0.536
C9 -2.907 -0.900 1.334
C10 1.354 -0.018 -0.573
F11 -3.095 -1.358 0.101
F12 -4.010 -0.238 1.683
O13 2.366 -0.125 -1.442
H14 2.241 -2.171 -1.775
O15 -1.804 -0.110 1.415
H16 1.838 2.024 -0.249
C17 -1.796 0.992 0.603
C18 2.265 -1.241 -2.337
O19 0.473 1.682 2.401
H20 3.150 -1.191 -2.961

Bonds of each atom but hydrogen, with their lengths:
F1: C9 1.312
C3: H2 1.088, C4 1.509, C10 1.508, H16 1.090
C4: C3 1.509, N6 1.411, O19 1.203
N6: C4 1.411, C17 1.252
O8: C10 1.202
C9: F1 1.312, F11 1.329, F12 1.333, O15 1.359
C10: C3 1.508, O8 1.202, O13 1.338
F11: C9 1.329
F12: C9 1.333
O13: C10 1.338, C18 1.434
O15: C9 1.359, C17 1.369
C17: H5 1.083, N6 1.252, O15 1.369
C18: H7 1.086, O13 1.434, H14 1.087, H20 1.084
O19: C4 1.203

Double bonds: C4=O19, N6=C17, O8=C10

N6=C17 Z: C4 and O15 on the same side

SMILES: COC(=O)CC(=O)/N=C\OC(F)(F)F

Atoms in the order of the SMILES: C18, O13, C10, O8, C3, C4, O19, N6, C17, O15, C9, F12, F1, F11